Bonds broken and formed, computed (gas phase, 298.15 K, bond dissociation enthalpies in kcal/mol, ±0.6 kcal/mol)

CC(=O)Oc1ccccc1S(C)(=O)=O + CCl → COc1ccccc1S(C)(=O)=O + CC(=O)Cl: ΔH 11.8 kcal/mol
  broken: O-C in CC(=O)Oc1ccccc1S(C)(=O)=O 78.5, C-Cl in CCl 83.6
  formed: O-C in COc1ccccc1S(C)(=O)=O 66.1, C-Cl in CC(=O)Cl 84.2

CC(=O)Oc1ccccc1[N+](=O)[O-] + ClCl → Cl + CC(=O)Oc1cccc(Cl)c1[N+](=O)[O-]: ΔH -24.0 kcal/mol
  broken: H-C in CC(=O)Oc1ccccc1[N+](=O)[O-] 115.1, Cl-Cl in ClCl 57.8
  formed: H-Cl in Cl 103.0, C-Cl in CC(=O)Oc1cccc(Cl)c1[N+](=O)[O-] 93.9

CC(=O)c1ccccc1C + [H][H] → Cc1ccccc1 + CC=O: ΔH -1.8 kcal/mol
  broken: C-C in CC(=O)c1ccccc1C 95.6, H-H in [H][H] 104.1
  formed: C-H in Cc1ccccc1 112.4, C-H in CC=O 89.1

CC(=O)c1ccccc1C(C)(C)C + OO → CC(=O)c1ccccc1O + CC(C)(C)O: ΔH -73.3 kcal/mol
  broken: C-C in CC(=O)c1ccccc1C(C)(C)C 90.1, O-O in OO 50.1
  formed: C-O in CC(=O)c1ccccc1O 117.4, C-O in CC(C)(C)O 96.1

CC(=O)c1ccccc1C(C)C + Cl → CC(=O)c1ccccc1Cl + CCC: ΔH 9.2 kcal/mol
  broken: C-C in CC(=O)c1ccccc1C(C)C 96.4, Cl-H in Cl 103.0
  formed: C-Cl in CC(=O)c1ccccc1Cl 91.8, C-H in CCC 98.4